# Tautomeric equilibria, computed (gas phase, 298.15 K, ±0.4 kcal/mol)

tautomer A: tautomer B; ΔH (A to B) (kcal/mol); ΔG (A to B) (kcal/mol); B at equilibrium (%)
COC(=N)C(O)NCF: COC(N)C(=O)NCF; -12.1; -12.7; >99
COC(N)=C(O)NCF: COC(N)C(=O)NCF; -24.6; -24.4; >99
COC(N)C(O)=NCF: COC(N)C(=O)NCF; -13.6; -13.7; >99
COC(=N)C(O)NCS: COC(N)C(=O)NCS; -14.8; -15.5; >99
COC(N)C(O)=NCS: COC(N)C(=O)NCS; -14.0; -14.2; >99
COC(N)=C(O)NCS: COC(N)C(=O)NCS; -24.4; -24.6; >99
COCNC(O)=C(N)F: COCNC(=O)C(N)F; -29.5; -29.4; >99
COCN=C(O)C(N)F: COCNC(=O)C(N)F; -11.5; -12.3; >99
COCNC(O)C(=N)F: COCNC(=O)C(N)F; -18.2; -19.0; >99